Proton affinities of Cc1conc1CO (computed, gas phase, 298.15 K, ±0.5 kcal/mol):

| ion formed | atom | proton affinity (kcal/mol) |
| --- | --- | --- |
| Cc1co[nH+]c1CO | N | 213.6 |
| Cc1conc1C[OH2+] | O | 191.0 |